Calculated enthalpies of isomers (gas phase, 298.15 K)

C7H9NO2 (±0.2 kcal/mol):

| isomer | ΔH relative to the lowest isomer listed (kcal/mol) |
| --- | --- |
| C#C/C=C\C(=O)OCCN | 2.0 |
| C#C/C=C/C(=O)OCCN | 0.0 |

C11H18ClN5O3 (±0.9 kcal/mol):

| isomer | ΔH relative to the lowest isomer listed (kcal/mol) |
| --- | --- |
| CNc1nonc1C(=O)O[C@H](Cl)NC[C@@H]1CCCCN1 | 47.9 |
| N[C@H]1[C@H](N[C@H](O)c2ncn[nH]2)[C@@]2(Cl)CCO[C@@H]2C[C@H]1O | 0.0 |
| ON[C@]12CCC[C@H]1N[C@@](Cl)([C@H](O)Oc1nnc[nH]1)CC2 | 31.6 |

C11H13FO (±0.2 kcal/mol):

| isomer | ΔH relative to the lowest isomer listed (kcal/mol) |
| --- | --- |
| OCCC/C=C\c1ccc(F)cc1 | 1.3 |
| OCCC/C=C/c1ccc(F)cc1 | 0.0 |

C12H12F3N (±0.3 kcal/mol):

| isomer | ΔH relative to the lowest isomer listed (kcal/mol) |
| --- | --- |
| C=CC[N@]1C[C@@H]1c1ccc(C(F)(F)F)cc1 | 3.9 |
| C=CC[N@]1C[C@H]1c1ccc(C(F)(F)F)cc1 | 0.0 |